A molecule relaxed and distorted, calculated positions (nm). Atoms in the order of the SMILES, hydrogens last

CC(=O)N[C@H]1NC(=O)[C@@H]1CC#N:

43.9 kJ/mol higher:
Positions:
C1 -0.2835 0.1840 0.0720
C2 -0.1336 0.1622 0.0682
O3 -0.0558 0.2497 0.1040
N4 -0.0917 0.0432 0.0174
C5 0.0495 0.0231 0.0123
N6 0.1251 0.0146 0.1339
C7 0.1695 -0.1114 0.1184
O8 0.2457 -0.1775 0.1806
C9 0.0884 -0.1283 -0.0166
C10 0.1765 -0.1553 -0.1405
C11 0.0966 -0.1504 -0.2575
N12 0.0258 -0.1398 -0.3531
H13 -0.3363 0.1230 0.0040
H14 -0.3086 0.2909 0.0585
H15 -0.3182 0.1577 0.1726
H16 -0.1576 -0.0213 -0.0225
H17 0.0926 0.0927 -0.0651
H18 0.1412 0.0909 0.1980
H19 0.0059 -0.1954 -0.0053
H20 0.2157 -0.2581 -0.1317
H21 0.2585 -0.0939 -0.1465

Relaxed:
Positions:
C1 -0.2840 0.1840 0.0739
C2 -0.1351 0.1637 0.0679
O3 -0.0548 0.2462 0.1081
N4 -0.0923 0.0439 0.0190
C5 0.0489 0.0208 0.0069
N6 0.1214 0.0156 0.1329
C7 0.1691 -0.1112 0.1159
O8 0.2454 -0.1808 0.1771
C9 0.0902 -0.1264 -0.0158
C10 0.1747 -0.1576 -0.1380
C11 0.0942 -0.1479 -0.2599
N12 0.0257 -0.1378 -0.3524
H13 -0.3373 0.1238 0.0007
H14 -0.3053 0.2891 0.0581
H15 -0.3188 0.1566 0.1734
H16 -0.1571 -0.0208 -0.0221
H17 0.0930 0.0917 -0.0633
H18 0.1410 0.0888 0.1991
H19 0.0068 -0.1957 -0.0064
H20 0.2158 -0.2581 -0.1298
H21 0.2585 -0.0882 -0.1453